## Reaction thermochemistry (calculated, gas phase, 298.15 K, machine-learned potential, ±0.6 kcal/mol)

reaction: type; heat of reaction (kcal/mol)
NCCOC(=O)NCS + water (O) ⇌ NCCOC(=O)O + NCS: hydrolysis of the C(=O)-N bond; 7.6
NCCOC(=O)NCS + methane (C) ⇌ CCOC(=O)NCS + methylamine (CN): exchange of groups with methane; 4.6
NCCOC(=O)NCS + chlorine (ClCl) ⇌ NC(Cl)COC(=O)NCS + hydrogen chloride (Cl): chlorination of a saturated carbon; -34.3
NCCOC(=O)NCS + methane (C) ⇌ ethylamine (CCN) + COC(=O)NCS: exchange of groups with methane; 5.7
NC(=S)NC=O + water (O) ⇌ NC(N)=S + formic acid (O=CO): hydrolysis of the C(=O)-N bond; 3.6
NC(=S)NC=O + hydrogen peroxide (OO) ⇌ NC(=S)NC(=O)O + water (O): oxidation of the C(=O)-H group with hydrogen peroxide; -83.7
O=CCC(=O)NCS + water (O) ⇌ O=C(CC(O)O)NCS: hydration of the carbonyl group; -10.0
O=CCC(=O)NCS + methylamine (CN) ⇌ CN=CCC(=O)NCS + water (O): imine formation with methylamine; -6.5
O=CCC(=O)NCS + hydrogen cyanide (C#N) ⇌ N#CC(O)CC(=O)NCS: addition of hydrogen cyanide to the carbonyl group; -15.0
O=CCC(=O)NCS + water (O) ⇌ NCS + O=CCC(=O)O: hydrolysis of the C(=O)-N bond; 7.7
CCc1cnccc1F + chlorine (ClCl) ⇌ CCc1cnc(Cl)cc1F + hydrogen chloride (Cl): chlorination of the aromatic ring; -30.2
CCc1cnccc1F + nitric acid (O[N+](=O)[O-]) ⇌ CCc1cnc([N+](=O)[O-])cc1F + water (O): nitration of the aromatic ring with nitric acid; -28.0
CCc1cnccc1F + nitric acid (O[N+](=O)[O-]) ⇌ CCc1cncc([N+](=O)[O-])c1F + water (O): nitration of the aromatic ring with nitric acid; -21.7
CCc1cnccc1F + chlorine (ClCl) ⇌ Fc1ccncc1CCCl + hydrogen chloride (Cl): chlorination of a saturated carbon; -28.2